**Enthalpies of homolysis (calculated, gas phase, 298.15 K, some bonds left out, ±0.5 kcal/mol)**

**C#CCC(=O)C=CCC=C**

| bond | radicals formed | enthalpy of homolysis (kcal/mol) |
| --- | --- | --- |
| C-C | C#C[CH2] + C=CCC=C[C]=O | 71.0 |
| C-H | C#CCC(=O)C=C[CH]C=C + hydrogen atom ([H]) | 75.5 |
| C-C | C#CCC(=O)C=C[CH2] + vinyl radical ([CH]=C) | 82.8 |
| C-H | C#C[CH]C(=O)C=CCC=C + hydrogen atom ([H]) | 85.3 |
| C-C | [CH]=CC(=O)CC#C + allyl radical ([CH2]C=C) | 87.4 |
| C-C | C#CC[C]=O + [CH]=CCC=C | 98.1 |
| C-H | C#CCC(=O)C=CC[C]=C + hydrogen atom ([H]) | 108.2 |
| C-H | C#CCC(=O)C=[C]CC=C + hydrogen atom ([H]) | 108.5 |
| C-H | C#CCC(=O)[C]=CCC=C + hydrogen atom ([H]) | 109.5 |
| C-H | [CH]=CCC=CC(=O)CC#C + hydrogen atom ([H]) | 111.4 |
| C-C | [C]#C + [CH2]C(=O)C=CCC=C | 118.6 |
| C-H | [C]#CCC(=O)C=CCC=C + hydrogen atom ([H]) | 133.7 |

**C#CCC(=O)C=CCCO**

| bond | radicals formed | enthalpy of homolysis (kcal/mol) |
| --- | --- | --- |
| C-C | C#CCC(=O)C=C[CH2] + [CH2]O | 69.8 |
| C-C | C#C[CH2] + O=[C]C=CCCO | 71.4 |
| C-H | C#C[CH]C(=O)C=CCCO + hydrogen atom ([H]) | 85.3 |
| C-H | C#CCC(=O)C=C[CH]CO + hydrogen atom ([H]) | 86.2 |
| C-H | C#CCC(=O)C=CC[CH]O + hydrogen atom ([H]) | 93.0 |
| C-O | C#CCC(=O)C=CC[CH2] + hydroxyl radical ([OH]) | 95.5 |
| C-C | C#CC[C]=O + [CH]=CCCO | 97.9 |
| C-C | [CH]=CC(=O)CC#C + [CH2]CO | 103.1 |
| O-H | C#CCC(=O)C=CCC[O] + hydrogen atom ([H]) | 106.3 |
| C-H | C#CCC(=O)C=[C]CCO + hydrogen atom ([H]) | 106.6 |
| C-H | C#CCC(=O)[C]=CCCO + hydrogen atom ([H]) | 107.6 |
| C-C | [C]#C + [CH2]C(=O)C=CCCO | 117.8 |
| C-H | [C]#CCC(=O)C=CCCO + hydrogen atom ([H]) | 133.6 |

**C#CCC(=O)C=CCCl**

| bond | radicals formed | enthalpy of homolysis (kcal/mol) |
| --- | --- | --- |
| C-Cl | C#CCC(=O)C=C[CH2] + chlorine atom ([Cl]) | 65.5 |
| C-C | C#C[CH2] + O=[C]C=CCCl | 71.5 |
| C-H | C#CCC(=O)C=C[CH]Cl + hydrogen atom ([H]) | 80.4 |
| C-H | C#C[CH]C(=O)C=CCCl + hydrogen atom ([H]) | 83.5 |
| C-C | C#CC[C]=O + [CH]=CCCl | 97.4 |
| C-C | [CH]=CC(=O)CC#C + [CH2]Cl | 99.4 |
| C-H | C#CCC(=O)C=[C]CCl + hydrogen atom ([H]) | 108.0 |
| C-H | C#CCC(=O)[C]=CCCl + hydrogen atom ([H]) | 111.1 |
| C-C | [C]#C + [CH2]C(=O)C=CCCl | 117.3 |
| C-H | [C]#CCC(=O)C=CCCl + hydrogen atom ([H]) | 133.7 |

**C#CCC(=O)C=CCF**

| bond | radicals formed | enthalpy of homolysis (kcal/mol) |
| --- | --- | --- |
| C-C | C#C[CH2] + O=[C]C=CCF | 71.4 |
| C-H | C#CCC(=O)C=C[CH]F + hydrogen atom ([H]) | 80.5 |
| C-H | C#C[CH]C(=O)C=CCF + hydrogen atom ([H]) | 84.9 |
| C-F | C#CCC(=O)C=C[CH2] + fluorine atom ([F]) | 93.8 |
| C-C | C#CC[C]=O + [CH]=CCF | 97.9 |
| C-C | [CH]=CC(=O)CC#C + [CH2]F | 102.9 |
| C-H | C#CCC(=O)C=[C]CF + hydrogen atom ([H]) | 110.2 |
| C-H | C#CCC(=O)[C]=CCF + hydrogen atom ([H]) | 110.3 |
| C-C | [C]#C + [CH2]C(=O)C=CCF | 117.2 |
| C-H | [C]#CCC(=O)C=CCF + hydrogen atom ([H]) | 133.7 |

**C#CCC(=O)C=CN(C)C**

| bond | radicals formed | enthalpy of homolysis (kcal/mol) |
| --- | --- | --- |
| C-C | C#C[CH2] + CN(C)C=C[C]=O | 70.5 |
| C-N | C#CCC(=O)C=C[N]C + methyl radical ([CH3]) | 72.0 |
| C-H | C#C[CH]C(=O)C=CN(C)C + hydrogen atom ([H]) | 84.2 |
| C-H | C#CCC(=O)C=CN([CH2])C + hydrogen atom ([H]) | 90.7 |
| C-N | [CH]=CC(=O)CC#C + C[N]C | 102.3 |
| C-C | C#CC[C]=O + [CH]=CN(C)C | 104.3 |
| C-H | C#CCC(=O)C=[C]N(C)C + hydrogen atom ([H]) | 106.0 |
| C-H | C#CCC(=O)[C]=CN(C)C + hydrogen atom ([H]) | 113.1 |
| C-C | [C]#C + [CH2]C(=O)C=CN(C)C | 118.9 |
| C-H | [C]#CCC(=O)C=CN(C)C + hydrogen atom ([H]) | 132.8 |

**C#CCC(=O)C=CS(C)=O**

| bond | radicals formed | enthalpy of homolysis (kcal/mol) |
| --- | --- | --- |
| C-S | C#CCC(=O)C=C[S]=O + methyl radical ([CH3]) | 50.4 |
| C-S | [CH]=CC(=O)CC#C + C[S]=O | 64.2 |
| C-C | C#C[CH2] + CS(=O)C=C[C]=O | 68.9 |
| C-H | C#C[CH]C(=O)C=CS(C)=O + hydrogen atom ([H]) | 83.1 |
| C-C | C#CC[C]=O + [CH]=CS(C)=O | 95.9 |
| C-H | C#CCC(=O)C=CS([CH2])=O + hydrogen atom ([H]) | 102.3 |
| C-H | C#CCC(=O)[C]=CS(C)=O + hydrogen atom ([H]) | 106.7 |
| C-H | C#CCC(=O)C=[C]S(C)=O + hydrogen atom ([H]) | 109.1 |
| C-C | [C]#C + [CH2]C(=O)C=CS(C)=O | 116.8 |
| C-H | [C]#CCC(=O)C=CS(C)=O + hydrogen atom ([H]) | 133.8 |

**C#CCC(=O)C=Cc1ccc([N+](=O)[O-])cc1**

| bond | radicals formed | enthalpy of homolysis (kcal/mol) |
| --- | --- | --- |
| C-C | C#C[CH2] + O=[C]C=Cc1ccc([N+](=O)[O-])cc1 | 64.7 |
| C-H | C#C[CH]C(=O)C=Cc1ccc([N+](=O)[O-])cc1 + hydrogen atom ([H]) | 83.5 |
| C-C | C#CC[C]=O + [CH]=Cc1ccc([N+](=O)[O-])cc1 | 97.4 |
| C-H | C#CCC(=O)C=[C]c1ccc([N+](=O)[O-])cc1 + hydrogen atom ([H]) | 104.5 |
| C-H | C#CCC(=O)[C]=Cc1ccc([N+](=O)[O-])cc1 + hydrogen atom ([H]) | 109.5 |
| C-H | C#CCC(=O)C=Cc1[c]cc([N+](=O)[O-])cc1 + hydrogen atom ([H]) | 113.1 |
| C-H | C#CCC(=O)C=Cc1c[c]c([N+](=O)[O-])cc1 + hydrogen atom ([H]) | 115.7 |
| C-C | [C]#C + [CH2]C(=O)C=Cc1ccc([N+](=O)[O-])cc1 | 117.5 |
| C-C | [CH]=CC(=O)CC#C + O=[N+]([O-])c1cc[c]cc1 | 118.0 |
| C-H | [C]#CCC(=O)C=Cc1ccc([N+](=O)[O-])cc1 + hydrogen atom ([H]) | 133.7 |

**C#CCC=CC(=O)CC(=O)OC**

| bond | radicals formed | enthalpy of homolysis (kcal/mol) |
| --- | --- | --- |
| C-H | C#C[CH]C=CC(=O)CC(=O)OC + hydrogen atom ([H]) | 77.2 |
| C-C | C#CCC=C[C]=O + [CH2]C(=O)OC | 78.1 |
| C-C | C#CCC=CC([CH2])=O + CO[C]=O | 85.7 |
| C-O | C#CCC=CC(=O)CC([O])=O + methyl radical ([CH3]) | 88.8 |
| C-C | C#C[CH2] + [CH]=CC(=O)CC(=O)OC | 90.2 |
| C-H | C#CCC=CC(=O)[CH]C(=O)OC + hydrogen atom ([H]) | 94.7 |
| C-C | [CH]=CCC#C + COC(=O)C[C]=O | 98.4 |
| C-H | C#CCC=CC(=O)CC(=O)O[CH2] + hydrogen atom ([H]) | 99.7 |
| C-O | C#CCC=CC(=O)C[C]=O + methoxy radical (C[O]) | 100.5 |
| C-C | [C]#C + [CH2]C=CC(=O)CC(=O)OC | 107.6 |
| C-H | C#CC[C]=CC(=O)CC(=O)OC + hydrogen atom ([H]) | 109.5 |
| C-H | C#CCC=[C]C(=O)CC(=O)OC + hydrogen atom ([H]) | 109.6 |
| C-H | [C]#CCC=CC(=O)CC(=O)OC + hydrogen atom ([H]) | 133.7 |